**Computed conformers (gas phase, atoms numbered as in the SMILES, hydrogens last, ±0.4 kJ/mol)**

**CCO[C@@H]1CCCC[C@H]1P(C)C**

| conformer | shape | energy above the lowest (kJ/mol) |
| --- | --- | --- |
| 1 | C1-C2-O3-C4 -180°; C2-O3-C4-C5 -83°; C8-C9-P10-C11 -49°; O3 on C4 equatorial; P10 on C9 equatorial | 0.00 |
| 2 | C1-C2-O3-C4 -167°; C2-O3-C4-C5 -74°; C8-C9-P10-C11 -148°; O3 on C4 equatorial; P10 on C9 equatorial | 0.05 |
| 3 | C1-C2-O3-C4 -172°; C2-O3-C4-C5 -75°; C8-C9-P10-C11 98°; O3 on C4 equatorial; P10 on C9 equatorial | 5.44 |
| 4 | C1-C2-O3-C4 72°; C2-O3-C4-C5 -113°; C8-C9-P10-C11 -51°; O3 on C4 equatorial; P10 on C9 equatorial | 6.45 |

**C=C(C)COC(=O)OC[S@@](C)=O**

| conformer | shape | energy above the lowest (kJ/mol) |
| --- | --- | --- |
| 1 | C1-C2-C4-O5 119°; C2-C4-O5-C6 98°; C4-O5-C6-O7 3°; O5-C6-O8-C9 166°; C6-O8-C9-S10 -93° | 0.00 |
| 2 | C1-C2-C4-O5 123°; C2-C4-O5-C6 175°; C4-O5-C6-O7 2°; O5-C6-O8-C9 167°; C6-O8-C9-S10 -93° | 4.42 |
| 3 | C1-C2-C4-O5 123°; C2-C4-O5-C6 177°; C4-O5-C6-O7 0°; O5-C6-O8-C9 -177°; C6-O8-C9-S10 88° | 4.56 |
| 4 | C1-C2-C4-O5 -123°; C2-C4-O5-C6 -179°; C4-O5-C6-O7 0°; O5-C6-O8-C9 -179°; C6-O8-C9-S10 90° | 4.75 |
| 5 | C1-C2-C4-O5 -124°; C2-C4-O5-C6 -173°; C4-O5-C6-O7 2°; O5-C6-O8-C9 169°; C6-O8-C9-S10 -96° | 5.23 |

**COCOCc1ccc(OC)cc1**

| conformer | shape | energy above the lowest (kJ/mol) |
| --- | --- | --- |
| 1 | C1-O2-C3-O4 66°; O2-C3-O4-C5 66°; C3-O4-C5-C6 65°; O4-C5-C6-C7 58°; C8-C9-O10-C11 0° | 0.00 |
| 2 | C1-O2-C3-O4 -65°; O2-C3-O4-C5 -64°; C3-O4-C5-C6 95°; O4-C5-C6-C7 -107°; C8-C9-O10-C11 1° | 2.15 |
| 3 | C1-O2-C3-O4 -67°; O2-C3-O4-C5 -66°; C3-O4-C5-C6 -175°; O4-C5-C6-C7 53°; C8-C9-O10-C11 1° | 3.12 |
| 4 | C1-O2-C3-O4 68°; O2-C3-O4-C5 66°; C3-O4-C5-C6 179°; O4-C5-C6-C7 -135°; C8-C9-O10-C11 0° | 4.00 |
| 5 | C1-O2-C3-O4 -64°; O2-C3-O4-C5 -67°; C3-O4-C5-C6 179°; O4-C5-C6-C7 -39°; C8-C9-O10-C11 -1° | 4.23 |

**O=C(CBr)C[N+](=O)[O-]**

| conformer | shape | energy above the lowest (kJ/mol) |
| --- | --- | --- |
| 1 | O1-C2-C3-Br4 126°; O1-C2-C5-N6 147°; C2-C5-N6-O7 145° | 0.00 |
| 2 | O1-C2-C3-Br4 110°; O1-C2-C5-N6 102°; C2-C5-N6-O7 10° | 1.68 |
| 3 | O1-C2-C3-Br4 110°; O1-C2-C5-N6 94°; C2-C5-N6-O7 27° | 1.85 |
| 4 | O1-C2-C3-Br4 135°; O1-C2-C5-N6 16°; C2-C5-N6-O7 82° | 3.16 |